Computed conformers (isolated molecules, atoms numbered as in the SMILES, hydrogens last, machine-learned potential, ±0.4 kJ/mol)

O=C=C(CC(F)(F)F)c1ccncc1

conformer  shape                                                 ΔE (kJ/mol)
1          C2-C3-C4-C5 92°; C3-C4-C5-F6 57°; C2-C3-C9-C10 -177°  0.00
2          C2-C3-C4-C5 1°; C3-C4-C5-F6 -60°; C2-C3-C9-C10 -179°  4.47

CN(C)[C@@H]1SCOC[C@@H]1[C@@H](CO)[C@H](O)CN1CN[C@@H]2CCS[C@H]21

conformer  shape                                                                                                                                                                                                         ΔE (kJ/mol)
1          C1-N2-C4-S5 62°; C8-C9-C10-C11 -62°; C9-C10-C11-O12 55°; C10-C11-O12-H39 58°; C9-C10-C13-O14 -90°; N2 on C4 axial; C10 on C9 equatorial; hydrogen bond O12-H···O14 1.96 Å; hydrogen bond O14-H···N16 2.14 Å   0.00
2          C1-N2-C4-S5 -54°; C8-C9-C10-C11 -67°; C9-C10-C11-O12 68°; C10-C11-O12-H39 -66°; C9-C10-C13-O14 169°; N2 on C4 equatorial; C10 on C9 axial; hydrogen bond O12-H···O7 1.91 Å; hydrogen bond O14-H···N16 2.24 Å  12.97

CN(C)[C@@H]1SCOC[C@@H]1[C@H](CO)[C@@H](O)CN1CN[C@@H]2CCS[C@@H]21

conformer  shape                                                                                                                                                                     ΔE (kJ/mol)
1          C1-N2-C4-S5 -70°; C8-C9-C10-C11 84°; C9-C10-C11-O12 -55°; C10-C11-O12-H39 -61°; C9-C10-C13-O14 91°; hydrogen bond O12-H···O14 1.97 Å; hydrogen bond O14-H···N16 2.11 Å    0.00
2          C1-N2-C4-S5 -74°; C8-C9-C10-C11 81°; C9-C10-C11-O12 64°; C10-C11-O12-H39 68°; C9-C10-C13-O14 84°; N2 on C4 axial; C10 on C9 equatorial; hydrogen bond O14-H···N16 2.19 Å  5.19
3          C1-N2-C4-S5 -60°; C8-C9-C10-C11 -177°; C9-C10-C11-O12 89°; C10-C11-O12-H39 -32°; C9-C10-C13-O14 63°; hydrogen bond O12-H···N2 1.87 Å                                      14.90
4          C1-N2-C4-S5 -76°; C8-C9-C10-C11 102°; C9-C10-C11-O12 159°; C10-C11-O12-H39 54°; C9-C10-C13-O14 167°; hydrogen bond O12-H···O14 1.89 Å; hydrogen bond O14-H···N16 2.07 Å   16.99
5          C1-N2-C4-S5 59°; C8-C9-C10-C11 -74°; C9-C10-C11-O12 -77°; C10-C11-O12-H39 63°; C9-C10-C13-O14 -61°; hydrogen bond O12-H···N2 1.82 Å                                       26.74

CN(C)[C@@H]1SCOC[C@@H]1[C@H](CO)[C@H](O)CN1CN[C@@H]2CCS[C@@H]21

conformer  shape                                                                                                                                                                                                          ΔE (kJ/mol)
1          C1-N2-C4-S5 -169°; C8-C9-C10-C11 -93°; C9-C10-C11-O12 -82°; C10-C11-O12-H39 43°; C9-C10-C13-O14 -48°; N2 on C4 equatorial; C10 on C9 axial; hydrogen bond O12-H···N2 1.96 Å; hydrogen bond O14-H···N16 2.08 Å  0.00
2          C1-N2-C4-S5 178°; C8-C9-C10-C11 91°; C9-C10-C11-O12 -52°; C10-C11-O12-H39 -176°; C9-C10-C13-O14 -159°; N2 on C4 equatorial; C10 on C9 axial; hydrogen bond O14-H···N16 2.18 Å                                  10.69
3          C1-N2-C4-S5 177°; C8-C9-C10-C11 33°; C9-C10-C11-O12 -83°; C10-C11-O12-H39 37°; C9-C10-C13-O14 -71°; N2 on C4 equatorial; C10 on C9 axial; hydrogen bond O12-H···O7 2.01 Å; hydrogen bond O14-H···N2 1.82 Å     17.15
4          C1-N2-C4-S5 -70°; C8-C9-C10-C11 -144°; C9-C10-C11-O12 150°; C10-C11-O12-H39 -76°; C9-C10-C13-O14 -49°; N2 on C4 equatorial; C10 on C9 axial; hydrogen bond O14-H···N16 2.08 Å                                  21.77
5          C1-N2-C4-S5 -177°; C8-C9-C10-C11 79°; C9-C10-C11-O12 64°; C10-C11-O12-H39 81°; C9-C10-C13-O14 -158°; N2 on C4 equatorial; C10 on C9 axial                                                                      22.82

CC(=O)c1nsc(CC(C)(C)C)n1

conformer  shape                                                   ΔE (kJ/mol)
1          C1-C2-C4-N5 2°; S6-C7-C8-C9 101°; C7-C8-C9-C10 -178°    0.00
2          C1-C2-C4-N5 179°; S6-C7-C8-C9 -100°; C7-C8-C9-C10 176°  3.26

O=C1[C@@H]([SiH3])CC[C@@H]1c1ccco1

conformer  shape              ΔE (kJ/mol)
1          C6-C7-C8-C9 -132°  0.00
2          C6-C7-C8-C9 125°   0.26
3          C6-C7-C8-C9 -128°  0.56